Bond dissociation enthalpy by substituent (computed, isolated molecules, 298.15 K, machine-learned potential, ±1.8 kJ/mol):

substituent: molecule, product, bond dissociation enthalpy (kJ/mol)
ethyl: CCCSCF, CCCS[CH]F + [H], 400
isopropyl: CC(C)CSCF, CC(C)CS[CH]F + [H], 400
H: CSCF, CS[CH]F + [H], 401
benzyl: FCSCCc1ccccc1, F[CH]SCCc1ccccc1 + [H], 403
mercapto: FCSCS, F[CH]SCS + [H], 405
carbamoyl: NC(=O)CSCF, NC(=O)CS[CH]F + [H], 406
hydroxymethyl: OCCSCF, OCCS[CH]F + [H], 406
fluoro: FCSCF, F[CH]SCF + [H], 407